Reaction energies (calculated, isolated molecules, 298.15 K, machine-learned potential, ±0.02 eV)

{"reaction": "CN(C)C(O)S + ClCl -> CN(C)C(O)(S)Cl + Cl", "reaction_enthalpy_ev": -1.445, "delta_g_ev": -1.417}
{"reaction": "CN(C)C(O)S + ClCl -> CN(CCl)C(O)S + Cl", "reaction_enthalpy_ev": -1.422, "delta_g_ev": -1.403}
{"reaction": "CN(C)C(O)S -> CN(C)C(=O)S + [H][H]", "reaction_enthalpy_ev": -0.085, "delta_g_ev": -0.503}